Binding of pairs of molecules (calculated, gas phase, best geometry found, against the relaxed molecules far apart, machine-learned potential, ±0.1 kcal/mol)

pair: interaction energy (kcal/mol), closest contact
- CC(=N)O with ethylene oxide (C1CO1): -10.0, H···O 1.75 Å

16
CC(=N)O and C1CO1, interaction energy -10.0 kcal/mol
C 0.565 0.551 2.774
C 0.226 0.276 1.342
N -0.352 -0.755 0.864
O 0.614 1.273 0.545
H 0.082 1.472 3.094
H 0.249 -0.266 3.416
H 1.639 0.695 2.871
H -0.573 -1.403 1.612
H 0.381 1.045 -0.382
C 0.246 -0.743 -2.364
C -1.101 -0.192 -2.281
O 0.045 0.647 -2.052
H 0.601 -1.333 -1.531
H 0.697 -0.912 -3.331
H -1.640 0.044 -3.187
H -1.676 -0.400 -1.390